Bond lengths and angles (calculated, gas phase, atoms numbered as in the SMILES, hydrogens last):

N#C[C@@H]1CN[C@@]2(S[C@@]34C[C@@H]3COCN4)C[C@@H]2C1:

bond: length (Å)
N1#C2: 1.157
C2-C3: 1.464
C3-C4: 1.567
C4-N5: 1.487
N5-C6: 1.433
C6-S7: 1.817
S7-C8: 1.788
C8-C9: 1.511
C9-C10: 1.502
C10-C11: 1.510
C11-O12: 1.417
O12-C13: 1.416
C13-N14: 1.438
C6-C15: 1.523
C15-C16: 1.507
C16-C17: 1.503
C17-C3: 1.569
C16-C6: 1.495
C10-C8: 1.508
N14-C8: 1.445

angle: value (degrees)
N1-C2-C3: 178.8
C2-C3-C4: 107.7
C2-C3-C17: 111.0
C4-C3-C17: 116.4
C3-C4-N5: 114.8
C4-N5-C6: 104.2
N5-C6-S7: 115.2
N5-C6-C15: 133.2
N5-C6-C16: 107.2
S7-C6-C15: 110.0
S7-C6-C16: 116.3
C15-C6-C16: 59.9
C6-S7-C8: 97.4
S7-C8-C9: 119.5

N#C[C@@H]1CN[C@@]2(S[C@@]34C[C@@H]3COCN4)C[C@H]2C1:

bond: length (Å)
N1#C2: 1.157
C2-C3: 1.463
C3-C4: 1.529
C4-N5: 1.451
N5-C6: 1.442
C6-S7: 1.785
S7-C8: 1.786
C8-C9: 1.511
C9-C10: 1.501
C10-C11: 1.510
C11-O12: 1.416
O12-C13: 1.416
C13-N14: 1.438
C6-C15: 1.511
C15-C16: 1.506
C16-C17: 1.512
C17-C3: 1.536
C16-C6: 1.507
C10-C8: 1.510
N14-C8: 1.447

angle: value (degrees)
N1-C2-C3: 178.9
C2-C3-C4: 111.5
C2-C3-C17: 110.1
C4-C3-C17: 109.7
C3-C4-N5: 106.5
C4-N5-C6: 113.8
N5-C6-S7: 117.2
N5-C6-C15: 115.8
N5-C6-C16: 116.2
S7-C6-C15: 119.6
S7-C6-C16: 115.6
C15-C6-C16: 59.9
C6-S7-C8: 100.0
S7-C8-C9: 118.8

N#C[C@@H]1CN[C@@H]2[C@@H]1CCC[C@@]2(C#N)CCO:

bond: length (Å)
N1#C2: 1.157
C2-C3: 1.465
C3-C4: 1.539
C4-N5: 1.477
N5-C6: 1.473
C6-C7: 1.527
C7-C8: 1.514
C8-C9: 1.530
C9-C10: 1.527
C10-C11: 1.549
C11-C12: 1.470
C12#N13: 1.157
C11-C14: 1.546
C14-C15: 1.523
C15-O16: 1.410
C7-C3: 1.532
C11-C6: 1.541

angle: value (degrees)
N1-C2-C3: 177.3
C2-C3-C4: 111.2
C2-C3-C7: 111.2
C4-C3-C7: 99.7
C3-C4-N5: 105.8
C4-N5-C6: 108.0
N5-C6-C7: 104.6
N5-C6-C11: 117.6
C7-C6-C11: 111.0
C6-C7-C8: 111.1
C6-C7-C3: 101.9
C8-C7-C3: 120.7
C7-C8-C9: 108.0
C8-C9-C10: 112.5

N#C[C@@H]1CN[C@@H]2[C@H]1CCC[C@]2(C#N)CCO:

bond: length (Å)
N1#C2: 1.157
C2-C3: 1.464
C3-C4: 1.544
C4-N5: 1.471
N5-C6: 1.464
C6-C7: 1.531
C7-C8: 1.528
C8-C9: 1.523
C9-C10: 1.522
C10-C11: 1.536
C11-C12: 1.473
C12#N13: 1.157
C11-C14: 1.540
C14-C15: 1.516
C15-O16: 1.427
C7-C3: 1.539
C11-C6: 1.544

angle: value (degrees)
N1-C2-C3: 178.4
C2-C3-C4: 111.0
C2-C3-C7: 111.0
C4-C3-C7: 102.2
C3-C4-N5: 105.7
C4-N5-C6: 108.7
N5-C6-C7: 103.7
N5-C6-C11: 111.7
C7-C6-C11: 114.2
C6-C7-C8: 113.2
C6-C7-C3: 100.4
C8-C7-C3: 110.2
C7-C8-C9: 111.8
C8-C9-C10: 110.1

N#C[C@@H]1CN[C@@H]2NCO[C@@H](Nc3ccc(C(F)(F)F)cc3)[C@@H]21:

bond: length (Å)
N1#C2: 1.156
C2-C3: 1.466
C3-C4: 1.531
C4-N5: 1.459
N5-C6: 1.454
C6-N7: 1.458
N7-C8: 1.431
C8-O9: 1.426
O9-C10: 1.413
C10-N11: 1.438
N11-C12: 1.390
C12:C13: 1.400
C13:C14: 1.383
C14:C15: 1.392
C15-C16: 1.494
C16-F17: 1.339
C16-F18: 1.339
C16-F19: 1.344
C15:C20: 1.389
C20:C21: 1.388
C10-C22: 1.530
C22-C3: 1.536
C22-C6: 1.544
C21:C12: 1.398

angle: value (degrees)
N1-C2-C3: 178.0
C2-C3-C4: 111.1
C2-C3-C22: 114.1
C4-C3-C22: 100.2
C3-C4-N5: 102.4
C4-N5-C6: 110.8
N5-C6-N7: 109.0
N5-C6-C22: 104.0
N7-C6-C22: 114.0
C6-N7-C8: 112.3
N7-C8-O9: 113.3
C8-O9-C10: 112.5
O9-C10-N11: 114.0
O9-C10-C22: 111.9